## Effects of one substituent (computed, isolated molecules, 298.15 K, ±0.6 kcal/mol)

### Bond dissociation enthalpy

{"substituent": "cyclopropyl", "molecule": "CS(=O)(=O)CC(N)CC1CC1", "product": "CS(=O)(=O)C[CH]N + [CH2]C1CC1", "bond_dissociation_enthalpy_kcal_per_mol": 76.3}
{"substituent": "carbamoyl", "molecule": "CS(=O)(=O)CC(N)CC(N)=O", "product": "CS(=O)(=O)C[CH]N + [CH2]C(N)=O", "bond_dissociation_enthalpy_kcal_per_mol": 79.2}
{"substituent": "aminomethyl", "molecule": "CS(=O)(=O)CC(N)CCN", "product": "CS(=O)(=O)C[CH]N + [CH2]CN", "bond_dissociation_enthalpy_kcal_per_mol": 79.8}
{"substituent": "formyl", "molecule": "CS(=O)(=O)CC(N)CC=O", "product": "CS(=O)(=O)C[CH]N + [CH2]C=O", "bond_dissociation_enthalpy_kcal_per_mol": 73.3}
{"substituent": "mercapto", "molecule": "CS(=O)(=O)CC(N)CS", "product": "CS(=O)(=O)C[CH]N + [CH2]S", "bond_dissociation_enthalpy_kcal_per_mol": 74.2}
{"substituent": "methylthio", "molecule": "CSCC(N)CS(C)(=O)=O", "product": "[CH2]SC + CS(=O)(=O)C[CH]N", "bond_dissociation_enthalpy_kcal_per_mol": 72.2}
{"substituent": "methoxy", "molecule": "COCC(N)CS(C)(=O)=O", "product": "[CH2]OC + CS(=O)(=O)C[CH]N", "bond_dissociation_enthalpy_kcal_per_mol": 76.7}
{"substituent": "hydroxy", "molecule": "CS(=O)(=O)CC(N)CO", "product": "CS(=O)(=O)C[CH]N + [CH2]O", "bond_dissociation_enthalpy_kcal_per_mol": 77.8}
{"substituent": "trifluoromethyl", "molecule": "CS(=O)(=O)CC(N)CC(F)(F)F", "product": "CS(=O)(=O)C[CH]N + [CH2]C(F)(F)F", "bond_dissociation_enthalpy_kcal_per_mol": 80.7}
{"substituent": "cyano", "molecule": "CS(=O)(=O)CC(N)CC#N", "product": "CS(=O)(=O)C[CH]N + [CH2]C#N", "bond_dissociation_enthalpy_kcal_per_mol": 72.6}
{"substituent": "methoxycarbonyl", "molecule": "COC(=O)CC(N)CS(C)(=O)=O", "product": "[CH2]C(=O)OC + CS(=O)(=O)C[CH]N", "bond_dissociation_enthalpy_kcal_per_mol": 76.7}
{"substituent": "dimethylamino", "molecule": "CN(C)CC(N)CS(C)(=O)=O", "product": "[CH2]N(C)C + CS(=O)(=O)C[CH]N", "bond_dissociation_enthalpy_kcal_per_mol": 70.6}
{"substituent": "methylsulfonyl", "molecule": "CS(=O)(=O)CC(N)CS(C)(=O)=O", "product": "[CH2]S(C)(=O)=O + CS(=O)(=O)C[CH]N", "bond_dissociation_enthalpy_kcal_per_mol": 82.6}
{"substituent": "isopropyl", "molecule": "CC(C)CC(N)CS(C)(=O)=O", "product": "[CH2]C(C)C + CS(=O)(=O)C[CH]N", "bond_dissociation_enthalpy_kcal_per_mol": 78.7}
{"substituent": "vinyl", "molecule": "C=CCC(N)CS(C)(=O)=O", "product": "[CH2]C=C + CS(=O)(=O)C[CH]N", "bond_dissociation_enthalpy_kcal_per_mol": 65.3}
{"substituent": "H", "molecule": "CC(N)CS(C)(=O)=O", "product": "[CH3] + CS(=O)(=O)C[CH]N", "bond_dissociation_enthalpy_kcal_per_mol": 79.9}
{"substituent": "hydroxymethyl", "molecule": "CS(=O)(=O)CC(N)CCO", "product": "CS(=O)(=O)C[CH]N + [CH2]CO", "bond_dissociation_enthalpy_kcal_per_mol": 81.3}
{"substituent": "carboxy", "molecule": "CS(=O)(=O)CC(N)CC(=O)O", "product": "CS(=O)(=O)C[CH]N + [CH2]C(=O)O", "bond_dissociation_enthalpy_kcal_per_mol": 77.2}
{"substituent": "amino", "molecule": "CS(=O)(=O)CC(N)CN", "product": "CS(=O)(=O)C[CH]N + [CH2]N", "bond_dissociation_enthalpy_kcal_per_mol": 73.9}
{"substituent": "chloro", "molecule": "CS(=O)(=O)CC(N)CCl", "product": "CS(=O)(=O)C[CH]N + [CH2]Cl", "bond_dissociation_enthalpy_kcal_per_mol": 78.2}

{"substituent": "methoxy", "molecule": "COc1ncccc1Cc1ccccc1", "product": "COc1nc[c]cc1Cc1ccccc1 + [H]", "bond_dissociation_enthalpy_kcal_per_mol": 114.3}
{"substituent": "vinyl", "molecule": "C=Cc1ncccc1Cc1ccccc1", "product": "C=Cc1nc[c]cc1Cc1ccccc1 + [H]", "bond_dissociation_enthalpy_kcal_per_mol": 113.4}
{"substituent": "methyl", "molecule": "Cc1ncccc1Cc1ccccc1", "product": "Cc1nc[c]cc1Cc1ccccc1 + [H]", "bond_dissociation_enthalpy_kcal_per_mol": 113.2}
{"substituent": "carboxy", "molecule": "O=C(O)c1ncccc1Cc1ccccc1", "product": "O=C(O)c1nc[c]cc1Cc1ccccc1 + [H]", "bond_dissociation_enthalpy_kcal_per_mol": 113.7}
{"substituent": "cyclopropyl", "molecule": "c1ccc(Cc2cccnc2C2CC2)cc1", "product": "[c]1cnc(C2CC2)c(Cc2ccccc2)c1 + [H]", "bond_dissociation_enthalpy_kcal_per_mol": 113.5}
{"substituent": "ethyl", "molecule": "CCc1ncccc1Cc1ccccc1", "product": "CCc1nc[c]cc1Cc1ccccc1 + [H]", "bond_dissociation_enthalpy_kcal_per_mol": 113.2}
{"substituent": "cyano", "molecule": "N#Cc1ncccc1Cc1ccccc1", "product": "N#Cc1nc[c]cc1Cc1ccccc1 + [H]", "bond_dissociation_enthalpy_kcal_per_mol": 113.5}
{"substituent": "amino", "molecule": "Nc1ncccc1Cc1ccccc1", "product": "Nc1nc[c]cc1Cc1ccccc1 + [H]", "bond_dissociation_enthalpy_kcal_per_mol": 114.3}
{"substituent": "tert-butyl", "molecule": "CC(C)(C)c1ncccc1Cc1ccccc1", "product": "CC(C)(C)c1nc[c]cc1Cc1ccccc1 + [H]", "bond_dissociation_enthalpy_kcal_per_mol": 113.2}
{"substituent": "dimethylamino", "molecule": "CN(C)c1ncccc1Cc1ccccc1", "product": "CN(C)c1nc[c]cc1Cc1ccccc1 + [H]", "bond_dissociation_enthalpy_kcal_per_mol": 113.7}
{"substituent": "acetamido", "molecule": "CC(=O)Nc1ncccc1Cc1ccccc1", "product": "CC(=O)Nc1nc[c]cc1Cc1ccccc1 + [H]", "bond_dissociation_enthalpy_kcal_per_mol": 114.0}
{"substituent": "trifluoromethyl", "molecule": "FC(F)(F)c1ncccc1Cc1ccccc1", "product": "FC(F)(F)c1nc[c]cc1Cc1ccccc1 + [H]", "bond_dissociation_enthalpy_kcal_per_mol": 113.4}
{"substituent": "acetoxy", "molecule": "CC(=O)Oc1ncccc1Cc1ccccc1", "product": "CC(=O)Oc1nc[c]cc1Cc1ccccc1 + [H]", "bond_dissociation_enthalpy_kcal_per_mol": 114.0}
{"substituent": "hydroxy", "molecule": "Oc1ncccc1Cc1ccccc1", "product": "Oc1nc[c]cc1Cc1ccccc1 + [H]", "bond_dissociation_enthalpy_kcal_per_mol": 113.9}
{"substituent": "ethynyl", "molecule": "C#Cc1ncccc1Cc1ccccc1", "product": "C#Cc1nc[c]cc1Cc1ccccc1 + [H]", "bond_dissociation_enthalpy_kcal_per_mol": 113.2}
{"substituent": "methylsulfonyl", "molecule": "CS(=O)(=O)c1ncccc1Cc1ccccc1", "product": "CS(=O)(=O)c1nc[c]cc1Cc1ccccc1 + [H]", "bond_dissociation_enthalpy_kcal_per_mol": 113.5}
{"substituent": "fluoro", "molecule": "Fc1ncccc1Cc1ccccc1", "product": "Fc1nc[c]cc1Cc1ccccc1 + [H]", "bond_dissociation_enthalpy_kcal_per_mol": 114.4}
{"substituent": "aminomethyl", "molecule": "NCc1ncccc1Cc1ccccc1", "product": "NCc1nc[c]cc1Cc1ccccc1 + [H]", "bond_dissociation_enthalpy_kcal_per_mol": 113.2}
{"substituent": "acetyl", "molecule": "CC(=O)c1ncccc1Cc1ccccc1", "product": "CC(=O)c1nc[c]cc1Cc1ccccc1 + [H]", "bond_dissociation_enthalpy_kcal_per_mol": 113.0}
{"substituent": "formyl", "molecule": "O=Cc1ncccc1Cc1ccccc1", "product": "O=Cc1nc[c]cc1Cc1ccccc1 + [H]", "bond_dissociation_enthalpy_kcal_per_mol": 113.1}

### Deprotonation enthalpy

{"substituent": "carboxy", "molecule": "O=CCNc1cccc(C(=O)O)c1", "product": "O=CC[N-]c1cccc(C(=O)O)c1", "deprotonation_enthalpy_kcal_per_mol": 350.2}
{"substituent": "chloro", "molecule": "O=CCNc1cccc(Cl)c1", "product": "O=CC[N-]c1cccc(Cl)c1", "deprotonation_enthalpy_kcal_per_mol": 349.9}
{"substituent": "aminomethyl", "molecule": "NCc1cccc(NCC=O)c1", "product": "NCc1cccc([N-]CC=O)c1", "deprotonation_enthalpy_kcal_per_mol": 353.9}
{"substituent": "mercapto", "molecule": "O=CCNc1cccc(S)c1", "product": "O=CC[N-]c1cccc(S)c1", "deprotonation_enthalpy_kcal_per_mol": 352.9}
{"substituent": "ethynyl", "molecule": "C#Cc1cccc(NCC=O)c1", "product": "C#Cc1cccc([N-]CC=O)c1", "deprotonation_enthalpy_kcal_per_mol": 352.0}
{"substituent": "cyano", "molecule": "N#Cc1cccc(NCC=O)c1", "product": "N#Cc1cccc([N-]CC=O)c1", "deprotonation_enthalpy_kcal_per_mol": 344.8}
{"substituent": "H", "molecule": "O=CCNc1ccccc1", "product": "O=CC[N-]c1ccccc1", "deprotonation_enthalpy_kcal_per_mol": 356.3}
{"substituent": "ethyl", "molecule": "CCc1cccc(NCC=O)c1", "product": "CCc1cccc([N-]CC=O)c1", "deprotonation_enthalpy_kcal_per_mol": 356.2}
{"substituent": "isopropyl", "molecule": "CC(C)c1cccc(NCC=O)c1", "product": "CC(C)c1cccc([N-]CC=O)c1", "deprotonation_enthalpy_kcal_per_mol": 355.9}
{"substituent": "methyl", "molecule": "Cc1cccc(NCC=O)c1", "product": "Cc1cccc([N-]CC=O)c1", "deprotonation_enthalpy_kcal_per_mol": 356.5}
{"substituent": "cyclopropyl", "molecule": "O=CCNc1cccc(C2CC2)c1", "product": "O=CC[N-]c1cccc(C2CC2)c1", "deprotonation_enthalpy_kcal_per_mol": 357.9}
{"substituent": "methylsulfonyl", "molecule": "CS(=O)(=O)c1cccc(NCC=O)c1", "product": "CS(=O)(=O)c1cccc([N-]CC=O)c1", "deprotonation_enthalpy_kcal_per_mol": 345.3}
{"substituent": "amino", "molecule": "Nc1cccc(NCC=O)c1", "product": "Nc1cccc([N-]CC=O)c1", "deprotonation_enthalpy_kcal_per_mol": 357.1}
{"substituent": "nitro", "molecule": "O=CCNc1cccc([N+](=O)[O-])c1", "product": "O=CC[N-]c1cccc([N+](=O)[O-])c1", "deprotonation_enthalpy_kcal_per_mol": 344.5}
{"substituent": "acetyl", "molecule": "CC(=O)c1cccc(NCC=O)c1", "product": "CC(=O)c1cccc([N-]CC=O)c1", "deprotonation_enthalpy_kcal_per_mol": 351.6}
{"substituent": "methoxycarbonyl", "molecule": "COC(=O)c1cccc(NCC=O)c1", "product": "COC(=O)c1cccc([N-]CC=O)c1", "deprotonation_enthalpy_kcal_per_mol": 351.7}
{"substituent": "trifluoromethyl", "molecule": "O=CCNc1cccc(C(F)(F)F)c1", "product": "O=CC[N-]c1cccc(C(F)(F)F)c1", "deprotonation_enthalpy_kcal_per_mol": 347.9}
{"substituent": "phenyl", "molecule": "O=CCNc1cccc(-c2ccccc2)c1", "product": "O=CC[N-]c1cccc(-c2ccccc2)c1", "deprotonation_enthalpy_kcal_per_mol": 353.3}
{"substituent": "dimethylamino", "molecule": "CN(C)c1cccc(NCC=O)c1", "product": "CN(C)c1cccc([N-]CC=O)c1", "deprotonation_enthalpy_kcal_per_mol": 358.1}
{"substituent": "formyl", "molecule": "O=CCNc1cccc(C=O)c1", "product": "O=CC[N-]c1cccc(C=O)c1", "deprotonation_enthalpy_kcal_per_mol": 347.5}